Vibrations (calculated, gas phase, harmonic):

**O=C(/C=C(/O)S)CCl, C4H5ClO2S**

Harmonic vibrations (cm^-1): 20, 96, 136, 179, 181, 373, 392, 400, 447, 556, 584, 592, 652, 708, 816, 822, 923, 932, 978, 1161, 1207, 1222, 1292, 1303, 1439, 1455, 1552, 1662, 2174, 3099, 3161, 3233, 3799
Zero-point energy: 53.7 kcal/mol
Entropy at 298.15 K (vibrations below 60 cm^-1 counted as 60): 390.8 J/(mol K)
Rotational constants (GHz): 2.810, 0.730, 0.582

**O=C(/C=C(\O)S)CCl, C4H5ClO2S**

Harmonic vibrations (cm^-1): 31, 119, 124, 151, 243, 252, 323, 432, 452, 554, 558, 668, 786, 804, 858, 933, 934, 976, 992, 1150, 1203, 1247, 1291, 1360, 1454, 1481, 1624, 1644, 2717, 2892, 3098, 3160, 3255
Zero-point energy: 54.0 kcal/mol
Entropy at 298.15 K (vibrations below 60 cm^-1 counted as 60): 391.2 J/(mol K)
Rotational constants (GHz): 2.487, 0.726, 0.564

**O=C(/C=C(\O)S)C[N+](=O)[O-], C4H5NO4S**

Harmonic vibrations (cm^-1): 16, 46, 101, 114, 150, 222, 248, 321, 404, 438, 462, 532, 571, 673, 687, 762, 777, 865, 933, 959, 970, 982, 1004, 1171, 1219, 1244, 1332, 1371, 1412, 1450, 1485, 1612, 1621, 1652, 2716, 2967, 3114, 3187, 3236
Zero-point energy: 61.5 kcal/mol
Entropy at 298.15 K (vibrations below 60 cm^-1 counted as 60): 421.3 J/(mol K)
Rotational constants (GHz): 1.903, 0.641, 0.518